Bond dissociation enthalpies, calculated (gas phase, 298.15 K, ±2 kJ/mol)

CC(C)C1CC(S(C)(=O)=O)CCC1=O

bond  radicals formed                                          bond dissociation enthalpy (kJ/mol)
C-S   CC(C)C1C[CH]CCC1=O + C[S](=O)=O                          297.3
C-S   CC(C)C1CC([S](=O)=O)CCC1=O + [CH3] (methyl radical)      298.5
C-C   C[CH]C (isopropyl radical) + CS(=O)(=O)C1C[CH]C(=O)CC1   329.1
C-C   [CH3] (methyl radical) + C[CH]C1CC(S(C)(=O)=O)CCC1=O     366.0
C-H   CC(C)[C]1CC(S(C)(=O)=O)CCC1=O + [H] (hydrogen atom)      367.4
C-H   CC(C)C1CC(S(C)(=O)=O)C[CH]C1=O + [H] (hydrogen atom)     381.8
C-H   C[C](C)C1CC(S(C)(=O)=O)CCC1=O + [H] (hydrogen atom)      402.8
C-H   CC(C)C1CC(S(C)(=O)=O)[CH]CC1=O + [H] (hydrogen atom)     404.8
C-H   CC(C)C1C[C](S(C)(=O)=O)CCC1=O + [H] (hydrogen atom)      406.3
C-H   CC(C)C1[CH]C(S(C)(=O)=O)CCC1=O + [H] (hydrogen atom)     412.4
C-H   [CH2]C(C)C1CC(S(C)(=O)=O)CCC1=O + [H] (hydrogen atom)    424.2
C-H   [CH2]S(=O)(=O)C1CCC(=O)C(C(C)C)C1 + [H] (hydrogen atom)  436.2

CC(C)C1CCC(=O)C(C#N)C1

bond  radicals formed                                   bond dissociation enthalpy (kJ/mol)
C-C   C[CH]C (isopropyl radical) + N#CC1C[CH]CCC1=O     361.2
C-H   CC(C)C1CCC(=O)[C](C#N)C1 + [H] (hydrogen atom)    363.1
C-C   [CH3] (methyl radical) + C[CH]C1CCC(=O)C(C#N)C1   364.6
C-H   CC(C)C1C[CH]C(=O)C(C#N)C1 + [H] (hydrogen atom)   385.6
C-H   C[C](C)C1CCC(=O)C(C#N)C1 + [H] (hydrogen atom)    403.7
C-H   CC(C)[C]1CCC(=O)C(C#N)C1 + [H] (hydrogen atom)    410.1
C-H   CC(C)C1[CH]CC(=O)C(C#N)C1 + [H] (hydrogen atom)   412.1
C-H   CC(C)C1[CH]C(C#N)C(=O)CC1 + [H] (hydrogen atom)   415.4
C-H   [CH2]C(C)C1CCC(=O)C(C#N)C1 + [H] (hydrogen atom)  423.7
C-C   CC(C)C1C[CH]C(=O)CC1 + [C]#N                      458.8

CC(C)C1CCC(=O)C(C(=O)O)C1

bond  radicals formed                                      bond dissociation enthalpy (kJ/mol)
C-C   CC(C)C1C[CH]C(=O)CC1 + O=[C]O                        346.3
C-H   CC(C)C1CCC(=O)[C](C(=O)O)C1 + [H] (hydrogen atom)    358.2
C-C   C[CH]C (isopropyl radical) + O=C(O)C1C[CH]CCC1=O     360.7
C-C   [CH3] (methyl radical) + C[CH]C1CCC(=O)C(C(=O)O)C1   364.6
C-H   CC(C)C1C[CH]C(=O)C(C(=O)O)C1 + [H] (hydrogen atom)   376.4
C-H   C[C](C)C1CCC(=O)C(C(=O)O)C1 + [H] (hydrogen atom)    404.5
C-H   CC(C)[C]1CCC(=O)C(C(=O)O)C1 + [H] (hydrogen atom)    407.1
C-H   CC(C)C1[CH]CC(=O)C(C(=O)O)C1 + [H] (hydrogen atom)   413.0
C-H   CC(C)C1[CH]C(C(=O)O)C(=O)CC1 + [H] (hydrogen atom)   414.0
C-H   [CH2]C(C)C1CCC(=O)C(C(=O)O)C1 + [H] (hydrogen atom)  424.8
C-O   CC(C)C1CCC(=O)C([C]=O)C1 + [OH] (hydroxyl radical)   457.6
O-H   CC(C)C1CCC(=O)C(C([O])=O)C1 + [H] (hydrogen atom)    463.0

CC(C)C1CCC(=O)C(C(C)(C)C)C1

bond  radicals formed                                        bond dissociation enthalpy (kJ/mol)
C-C   CC(C)C1C[CH]C(=O)CC1 + C[C](C)C (tert-butyl radical)   314.9
C-C   C[C](C)C1CC(C(C)C)CCC1=O + [CH3] (methyl radical)      355.0
C-C   C[CH]C (isopropyl radical) + CC(C)(C)C1C[CH]CCC1=O     358.9
C-C   [CH3] (methyl radical) + C[CH]C1CCC(=O)C(C(C)(C)C)C1   363.9
C-H   CC(C)C1CCC(=O)[C](C(C)(C)C)C1 + [H] (hydrogen atom)    371.1
C-H   CC(C)C1C[CH]C(=O)C(C(C)(C)C)C1 + [H] (hydrogen atom)   384.7
C-H   C[C](C)C1CCC(=O)C(C(C)(C)C)C1 + [H] (hydrogen atom)    403.1
C-H   CC(C)C1[CH]C(C(C)(C)C)C(=O)CC1 + [H] (hydrogen atom)   405.2
C-H   CC(C)[C]1CCC(=O)C(C(C)(C)C)C1 + [H] (hydrogen atom)    406.0
C-H   CC(C)C1[CH]CC(=O)C(C(C)(C)C)C1 + [H] (hydrogen atom)   410.3
C-H   [CH2]C(C)C1CCC(=O)C(C(C)(C)C)C1 + [H] (hydrogen atom)  423.6
C-H   [CH2]C(C)(C)C1CC(C(C)C)CCC1=O + [H] (hydrogen atom)    424.8

CC(C)C1CCC(=O)C(C(C)C)C1

bond  radicals formed                                     bond dissociation enthalpy (kJ/mol)
C-C   CC(C)C1C[CH]C(=O)CC1 + C[CH]C (isopropyl radical)   326.9
C-C   C[CH]C (isopropyl radical) + CC(C)C1C[CH]CCC1=O     358.0
C-C   [CH3] (methyl radical) + C[CH]C1CCC(=O)C(C(C)C)C1   364.1
C-C   C[CH]C1CC(C(C)C)CCC1=O + [CH3] (methyl radical)     365.5
C-H   CC(C)[C]1CC(C(C)C)CCC1=O + [H] (hydrogen atom)      367.0
C-H   CC(C)C1C[CH]C(=O)C(C(C)C)C1 + [H] (hydrogen atom)   380.9
C-H   C[C](C)C1CC(C(C)C)CCC1=O + [H] (hydrogen atom)      402.7
C-H   C[C](C)C1CCC(=O)C(C(C)C)C1 + [H] (hydrogen atom)    403.3
C-H   CC(C)[C]1CCC(=O)C(C(C)C)C1 + [H] (hydrogen atom)    405.6
C-H   CC(C)C1[CH]C(C(C)C)C(=O)CC1 + [H] (hydrogen atom)   409.1
C-H   CC(C)C1[CH]CC(=O)C(C(C)C)C1 + [H] (hydrogen atom)   410.4
C-H   [CH2]C(C)C1CCC(=O)C(C(C)C)C1 + [H] (hydrogen atom)  424.3
C-H   [CH2]C(C)C1CC(C(C)C)CCC1=O + [H] (hydrogen atom)    425.6

CC(C)C1CCC(=O)C(C(N)=O)C1

bond  radicals formed                                      bond dissociation enthalpy (kJ/mol)
C-C   CC(C)C1C[CH]C(=O)CC1 + N[C]=O                        332.4
C-C   C[CH]C (isopropyl radical) + NC(=O)C1C[CH]CCC1=O     360.1
C-H   CC(C)C1CCC(=O)[C](C(N)=O)C1 + [H] (hydrogen atom)    360.6
C-C   [CH3] (methyl radical) + C[CH]C1CCC(=O)C(C(N)=O)C1   363.3
C-H   CC(C)C1C[CH]C(=O)C(C(N)=O)C1 + [H] (hydrogen atom)   377.3
C-H   C[C](C)C1CCC(=O)C(C(N)=O)C1 + [H] (hydrogen atom)    403.7
C-H   CC(C)[C]1CCC(=O)C(C(N)=O)C1 + [H] (hydrogen atom)    406.8
C-H   CC(C)C1[CH]CC(=O)C(C(N)=O)C1 + [H] (hydrogen atom)   411.9
C-H   CC(C)C1[CH]C(C(N)=O)C(=O)CC1 + [H] (hydrogen atom)   413.7
C-N   CC(C)C1CCC(=O)C([C]=O)C1 + [NH2] (amino radical)     421.9
C-H   [CH2]C(C)C1CCC(=O)C(C(N)=O)C1 + [H] (hydrogen atom)  423.8
N-H   CC(C)C1CCC(=O)C(C([NH])=O)C1 + [H] (hydrogen atom)   474.7